Computed electron affinities of radicals (isolated molecules, 298.15 K, ±2 kJ/mol)

| radical | anion | electron affinity (kJ/mol) |
| --- | --- | --- |
| CCc1ccc(C[NH])s1 | CCc1ccc(C[NH-])s1 | 108.4 |
| CN(C)c1ccc([NH])s1 | CN(C)c1ccc([NH-])s1 | 110.1 |
| CCc1ccc([O])s1 | CCc1ccc([O-])s1 | 186.2 |